# Calculated reaction thermochemistry (isolated molecules, 298.15 K, ±0.03 eV)

reaction: reaction enthalpy (eV)
- CN(C)C1CCN=N1 + ClCl → CN(C)C1CC(Cl)N=N1 + Cl: -1.237
- CN(C)C1CCN=N1 + ClCl → CN(CCl)C1CCN=N1 + Cl: -1.442
- OB(O)C1CCSCO1 + ClCl → OB(O)C1CC(Cl)SCO1 + Cl: -1.277
- OB(O)C1CCSCO1 + ClCl → OB(O)C1(Cl)CCSCO1 + Cl: -1.343
- OB(O)C1CCSCO1 + OO → O=S1CCC(B(O)O)OC1 + O: -2.151